Electron affinities of radicals (computed, isolated molecules, 298.15 K, ±0.02 eV)

| radical | anion | electron affinity (eV) |
| --- | --- | --- |
| [CH2]S(=O)(=O)C1CCCO1 | [CH2-]S(=O)(=O)C1CCCO1 | 2.261 |
| CS(=O)(=O)[C]1CCCO1 | CS(=O)(=O)[C-]1CCCO1 | 1.506 |
| [CH2]S(=O)C1CCCO1 | [CH2-]S(=O)C1CCCO1 | 1.821 |
| CS(=O)[C]1CCCO1 | CS(=O)[C-]1CCCO1 | 1.283 |